## Computed reaction enthalpies from bond strengths (isolated molecules, 298.15 K, bond dissociation enthalpies in kJ/mol, from a machine-learned potential, ±2 kJ/mol)

CCc1ncc(CO)cn1 + S (hydrogen sulfide) -> OCS + CCc1ncccn1
Broken: C-C in CCc1ncc(CO)cn1 421, S-H in S (hydrogen sulfide) 380
Formed: C-S in OCS 305, C-H in CCc1ncccn1 479
ΔH = 801 - 784 = 17 kJ/mol

CCc1ncc(Cl)cn1 + ClCl (chlorine) -> CCl (chloromethane) + ClCc1ncc(Cl)cn1
Broken: C-C in CCc1ncc(Cl)cn1 335, Cl-Cl in ClCl (chlorine) 242
Formed: C-Cl in CCl (chloromethane) 350, C-Cl in ClCc1ncc(Cl)cn1 300
ΔH = 577 - 650 = -73 kJ/mol

CCc1ncc(N(C)C)cn1 + F (hydrogen fluoride) -> CN(C)c1cnc(F)nc1 + CC (ethane)
Broken: C-C in CCc1ncc(N(C)C)cn1 426, F-H in F (hydrogen fluoride) 570
Formed: C-F in CN(C)c1cnc(F)nc1 541, C-H in CC (ethane) 423
ΔH = 996 - 964 = 32 kJ/mol